Proton affinities of CCCNC(=O)CS, calculated (gas phase, 298.15 K, ±1.9 kJ/mol)

ion formed	atom	proton affinity (kJ/mol)
CCCNC(=[OH+])CS	O	899